Acidities of CCc1cscc1NC(C)=O, calculated (isolated molecules, 298.15 K, from a machine-learned potential, ±2 kJ/mol)

ion formed,atom,deprotonation enthalpy (kJ/mol)
CCc1cscc1[N-]C(C)=O,N,1447.0
[CH2-]C(=O)Nc1cscc1CC,C,1542.8